# Geometry (computed, isolated molecules, Å, at the energy minimum)

23
C8H12N2O
H -2.252 2.468 1.583
H 1.032 -1.146 -4.136
C 0.716 -0.929 -0.722
C -1.661 0.219 2.881
H -1.239 2.141 0.167
H -1.931 -0.832 2.975
H -2.476 0.820 3.278
H 3.049 -0.049 -3.087
O 0.902 -1.821 0.266
C -1.348 1.974 1.233
H 0.104 -1.939 2.203
C 2.086 0.085 -2.619
H -0.761 0.405 3.483
H 2.007 -2.059 -2.011
C 0.112 -1.359 1.302
H 1.931 1.025 -2.112
N -1.468 0.548 1.486
C 0.893 -0.565 -3.238
N -0.109 0.028 -0.439
H -0.054 -0.057 -3.141
C 1.465 -1.128 -1.963
H -0.484 2.412 1.750
C -0.517 -0.239 0.861

Structure: CN(C)c1coc(C2CC2)n1